Conformers, calculated (isolated molecules, atoms numbered as in the SMILES, hydrogens last, ±0.1 kcal/mol)

CO[C@@H]1NCNC[C@@H]1NN:

conformer: shape | energy above the lowest (kcal/mol)
1: C1-O2-C3-N4 -69°; C7-C8-N9-N10 59°; C8-N9-N10-H23 -92°; O2 on C3 axial; N9 on C8 equatorial | 0.00
2: C1-O2-C3-N4 -69°; C7-C8-N9-N10 59°; C8-N9-N10-H23 150°; O2 on C3 axial; N9 on C8 equatorial | 0.42
3: C1-O2-C3-N4 -67°; C7-C8-N9-N10 158°; C8-N9-N10-H23 51°; O2 on C3 equatorial; N9 on C8 axial; hydrogen bond N10-H···O2 2.06 Å | 0.99
4: C1-O2-C3-N4 -156°; C7-C8-N9-N10 160°; C8-N9-N10-H23 78°; O2 on C3 equatorial; N9 on C8 axial | 2.63
5: C1-O2-C3-N4 -70°; C7-C8-N9-N10 173°; C8-N9-N10-H23 153°; O2 on C3 axial; N9 on C8 equatorial | 3.47

CO[C@@H]1NCNc2ccnc(Cl)c2C[C@@H]1NC#N:

1: C1-O2-C3-N4 -63°; C14-C15-N16-C17 74° | 0.00
2: C1-O2-C3-N4 -71°; C14-C15-N16-C17 65° | 1.33
3: C1-O2-C3-N4 -72°; C14-C15-N16-C17 162° | 1.78
4: C1-O2-C3-N4 -168°; C14-C15-N16-C17 150° | 1.79

CO[C@@H]1NCO[C@@H](C)[C@H]1C(=O)c1nnon1:

1: C1-O2-C3-N4 -65°; C7-C9-C10-O11 92°; C9-C10-C12-N13 170°; O2 on C3 axial; C8 on C7 equatorial; C10 on C9 axial | 0.00
2: C1-O2-C3-N4 -65°; C7-C9-C10-O11 94°; C9-C10-C12-N13 -13°; O2 on C3 axial; C8 on C7 equatorial; C10 on C9 axial | 0.75
3: C1-O2-C3-N4 -74°; C7-C9-C10-O11 90°; C9-C10-C12-N13 179°; O2 on C3 equatorial; C8 on C7 axial; C10 on C9 equatorial | 2.36
4: C1-O2-C3-N4 -63°; C7-C9-C10-O11 -110°; C9-C10-C12-N13 -132°; O2 on C3 axial; C8 on C7 equatorial; C10 on C9 axial; hydrogen bond N4-H···N16 2.22 Å | 3.58

CO[C@@H]1NCO[C@H](C)[C@@H]1C(=O)c1nnon1:

1: C1-O2-C3-N4 -66°; C7-C9-C10-O11 -75°; C9-C10-C12-N13 -1°; O2 on C3 equatorial; C8 on C7 equatorial; C10 on C9 axial; hydrogen bond N4-H···O11 2.25 Å | 0.00
2: C1-O2-C3-N4 -67°; C7-C9-C10-O11 5°; C9-C10-C12-N13 162°; O2 on C3 axial; C8 on C7 axial; C10 on C9 equatorial | 2.66
3: C1-O2-C3-N4 -68°; C7-C9-C10-O11 120°; C9-C10-C12-N13 -51°; O2 on C3 equatorial; C8 on C7 equatorial; C10 on C9 axial; hydrogen bond N4-H···N13 2.12 Å | 2.73
4: C1-O2-C3-N4 -165°; C7-C9-C10-O11 122°; C9-C10-C12-N13 142°; O2 on C3 equatorial; C8 on C7 equatorial; C10 on C9 axial; hydrogen bond N4-H···N16 2.18 Å | 4.42
5: C1-O2-C3-N4 -77°; C7-C9-C10-O11 -136°; C9-C10-C12-N13 -164°; O2 on C3 axial; C8 on C7 axial; C10 on C9 equatorial | 4.57

CO[C@@H]1NCO[C@@H]2SCS[C@@H]2[C@@H]1OC(F)(F)F:

1: C1-O2-C3-N4 -64°; C11-C12-O13-C14 126°; C12-O13-C14-F15 -169° | 0.00
2: C1-O2-C3-N4 -65°; C11-C12-O13-C14 116°; C12-O13-C14-F15 55° | 3.56

CO[C@@H]1NCO[C@@H]2SCS[C@@H]2[C@H]1OC(F)(F)F:

1: C1-O2-C3-N4 -66°; C11-C12-O13-C14 -107°; C12-O13-C14-F15 59° | 0.00
2: C1-O2-C3-N4 -69°; C11-C12-O13-C14 -125°; C12-O13-C14-F15 160° | 0.62
3: C1-O2-C3-N4 -73°; C11-C12-O13-C14 -153°; C12-O13-C14-F15 157° | 0.67
4: C1-O2-C3-N4 -70°; C11-C12-O13-C14 -127°; C12-O13-C14-F15 70° | 0.82